## Reaction enthalpies from bond strengths, computed (isolated molecules, 298.15 K, bond dissociation enthalpies in kJ/mol, machine-learned potential, ±2 kJ/mol)

C=NOC(=O)Cc1ccc(C)cc1 + Cl → C=NOC(=O)Cc1ccc(CCl)cc1 + [H][H]; broken C-H in C=NOC(=O)Cc1ccc(C)cc1 374.2, Cl-H in Cl 431.1; formed C-Cl in C=NOC(=O)Cc1ccc(CCl)cc1 299.2, H-H in [H][H] 435.4; ΔH 805.3 - 734.6 = 70.7 kJ/mol

C=NOC(=O)Cc1ccc(Cl)cc1 + ClCl → C=NOC(=O)Cc1ccc(Cl)cc1Cl + Cl; broken C-H in C=NOC(=O)Cc1ccc(Cl)cc1 473.5, Cl-Cl in ClCl 242.0; formed C-Cl in C=NOC(=O)Cc1ccc(Cl)cc1Cl 406.5, H-Cl in Cl 431.1; ΔH 715.5 - 837.6 = -122.1 kJ/mol